Calculated positions (Å) and forces (kcal/mol/Å, ±0.2), distorted molecules. Atoms in the order of the SMILES, hydrogens last

## CC/C(O)=C\c1ccc(C)cc1

Energy above the relaxed shape: 58.4 kcal/mol

atom,x (Å),y (Å),z (Å),Fx (kcal/mol/Å),Fy (kcal/mol/Å),Fz (kcal/mol/Å)
C1,-2.400,2.261,1.194,39.0,116.8,-30.8
C2,-1.257,1.514,1.816,-82.5,-55.0,32.7
C3,-1.721,0.067,1.794,36.2,-25.8,0.4
O4,-2.677,-0.167,2.706,-4.9,99.9,20.9
C5,-1.204,-0.994,1.145,76.5,156.9,-51.5
C6,-0.026,-0.839,0.177,-99.2,27.7,9.0
C7,0.831,-1.850,0.149,121.6,-11.2,-82.5
C8,1.994,-1.809,-0.895,-75.8,-36.4,108.8
C9,2.081,-0.778,-1.726,-12.9,12.7,-39.6
C10,3.146,-0.780,-2.754,-18.6,154.6,-17.2
C11,1.048,0.175,-1.766,-61.2,-3.2,72.9
C12,-0.059,0.194,-0.830,92.0,-50.2,-17.6
H13,-2.057,3.428,1.152,-18.2,-54.1,2.2
H14,-2.568,2.069,0.137,1.7,-12.0,0.5
H15,-3.342,2.339,1.674,-15.0,-14.9,19.3
H16,-0.375,1.597,1.292,43.9,10.7,-19.6
H17,-1.203,1.722,2.895,9.8,8.1,-10.3
H18,-2.928,-1.030,2.753,-19.9,-83.4,-1.7
H19,-1.525,-1.866,1.398,-42.0,-127.0,27.1
H20,0.840,-2.648,0.841,-4.6,-15.0,13.9
H21,2.728,-2.593,-0.829,2.6,-3.2,-4.4
H22,2.740,-0.456,-3.776,16.1,-20.0,30.8
H23,3.888,0.085,-2.461,-28.2,-29.7,-15.5
H24,3.732,-1.577,-2.745,48.1,-87.5,-7.7
H25,1.045,0.980,-2.412,8.1,29.6,-37.6
H26,-0.819,0.928,-0.867,-12.6,11.7,-2.3

## COC(=O)CC[C@H]1CO1

Energy above the relaxed shape: 159.6 kcal/mol

atom,x (Å),y (Å),z (Å),Fx (kcal/mol/Å),Fy (kcal/mol/Å),Fz (kcal/mol/Å)
C1,2.224,2.076,-1.775,-8.5,56.2,52.2
O2,2.074,1.109,-0.745,13.9,2.4,15.5
C3,1.013,0.349,-0.724,-87.1,180.6,-346.9
O4,0.078,0.386,-1.719,105.9,5.7,93.4
C5,0.822,-0.381,0.260,-17.2,-321.1,289.0
C6,-0.547,-1.300,0.403,231.7,-134.5,-207.9
C7,-1.482,-0.577,0.760,-318.0,239.5,72.7
C8,-2.785,-0.966,1.748,62.3,76.8,-72.5
O9,-1.455,-0.153,2.056,-54.0,13.3,39.3
H10,3.271,2.434,-1.616,-27.6,7.8,1.2
H11,2.235,1.601,-2.675,-12.0,-26.0,-60.1
H12,1.360,2.881,-1.692,47.5,-36.4,-6.4
H13,0.956,-0.064,1.289,7.8,21.5,-3.3
H14,1.721,-1.341,0.304,-47.8,62.9,-9.5
H15,-0.817,-1.720,-0.627,20.0,8.7,28.3
H16,-0.655,-2.033,1.070,45.3,-84.7,60.1
H17,-1.720,0.264,0.041,-8.1,-16.5,18.4
H18,-2.570,-1.842,2.286,-19.6,-25.2,10.3
H19,-3.820,-0.403,1.503,65.5,-30.7,26.6

## COOCC(=O)NCC(F)(F)F

Energy above the relaxed shape: 173.6 kcal/mol

atom,x (Å),y (Å),z (Å),Fx (kcal/mol/Å),Fy (kcal/mol/Å),Fz (kcal/mol/Å)
C1,-1.627,2.883,1.408,-145.7,-449.3,40.0
O2,-0.692,1.854,0.967,-19.7,2.2,-24.4
O3,-1.499,0.637,0.621,-14.6,-2.2,16.8
C4,-0.971,-0.585,1.416,69.8,239.2,51.3
C5,0.261,-0.872,0.781,77.2,-101.7,27.0
O6,1.011,-1.668,1.382,-3.6,18.8,-1.9
N7,0.499,-0.562,-0.466,-27.4,131.0,-93.0
C8,1.826,-0.803,-1.163,-173.8,170.0,-143.8
C9,1.261,-1.607,-2.375,75.4,-70.4,-43.5
F10,0.440,-1.099,-3.411,46.8,-22.9,78.6
F11,0.746,-2.837,-1.911,15.5,70.2,-32.9
F12,2.552,-1.974,-3.035,-72.9,14.2,18.0
H13,-1.929,2.248,2.622,6.7,53.8,-69.3
H14,-2.535,2.970,1.017,-74.0,4.5,-59.6
H15,-1.198,3.555,1.651,227.7,350.9,110.7
H16,-0.682,0.003,2.456,-24.6,-54.1,-50.1
H17,-1.687,-1.232,1.366,-94.2,-89.9,2.3
H18,-0.138,0.335,-0.894,51.9,-80.3,40.9
H19,2.291,-1.341,-0.554,108.7,-109.7,103.6
H20,2.332,0.269,-1.559,-29.2,-74.2,29.6

## CS(=O)(=O)C[C@H](Br)C#N

Energy above the relaxed shape: 155.0 kcal/mol

atom,x (Å),y (Å),z (Å),Fx (kcal/mol/Å),Fy (kcal/mol/Å),Fz (kcal/mol/Å)
C1,-0.078,0.785,1.680,214.0,271.8,7.5
S2,1.127,0.438,0.399,-112.2,446.6,-66.8
O3,1.832,1.961,0.310,-52.9,-145.9,-0.1
O4,1.806,-0.625,0.719,153.2,-252.3,52.3
C5,0.210,0.406,-1.271,-10.9,-87.9,67.6
C6,-0.262,-1.186,-1.373,41.3,3.7,90.8
Br7,-0.964,-1.266,-3.032,-24.7,-22.1,-63.9
C8,-1.252,-1.552,-0.310,-191.6,-34.9,178.3
N9,-2.185,-1.835,0.661,189.6,56.2,-195.0
H10,0.516,1.319,2.626,-19.7,-60.9,-48.3
H11,-0.640,0.112,1.769,-186.3,-229.1,52.1
H12,-0.566,1.741,1.540,-12.2,-2.1,-29.8
H13,-0.782,0.881,-1.217,22.0,13.6,-0.8
H14,0.924,0.662,-2.040,-2.3,3.9,-2.0
H15,0.488,-2.009,-0.998,-7.1,39.3,-42.0

## C#CC/C=C/C(=O)CC(C)C

Energy above the relaxed shape: 29.1 kcal/mol

atom,x (Å),y (Å),z (Å),Fx (kcal/mol/Å),Fy (kcal/mol/Å),Fz (kcal/mol/Å)
C1,-3.142,2.897,2.099,34.8,13.9,-60.1
C2,-2.518,3.179,1.065,-78.2,-19.6,109.3
C3,-1.868,3.574,-0.099,108.5,-6.2,0.7
C4,-0.863,2.458,-0.534,-31.5,94.3,-68.4
C5,-0.797,1.270,-0.072,17.4,-80.3,41.6
C6,0.182,0.263,-0.726,-60.4,-21.4,76.4
O7,0.804,0.521,-1.691,32.6,11.2,-44.8
C8,0.136,-1.130,-0.027,65.0,15.3,-25.4
C9,1.278,-2.111,-0.525,-80.5,60.4,-45.9
C10,0.944,-3.476,-0.121,13.2,-18.2,62.9
C11,2.595,-1.624,-0.167,22.9,72.0,61.2
H12,-3.712,2.640,2.960,2.6,-0.1,-0.6
H13,-1.121,4.396,0.154,-29.6,-8.5,-9.3
H14,-2.508,3.860,-0.882,-16.2,8.7,-24.5
H15,-0.318,2.733,-1.461,-2.0,-7.3,17.5
H16,-1.378,1.008,0.847,13.5,-2.7,-22.5
H17,0.260,-1.006,1.024,0.3,9.0,24.2
H18,-0.839,-1.495,-0.166,-30.9,-16.9,-9.2
H19,1.204,-1.938,-1.599,-0.3,-15.2,-9.6
H20,0.944,-3.436,1.034,0.5,-12.1,-34.8
H21,1.737,-4.145,-0.430,-1.0,-10.5,0.3
H22,-0.027,-3.848,-0.411,-3.6,1.2,-7.8
H23,2.683,-1.560,0.956,2.0,-7.0,-18.5
H24,3.352,-2.258,-0.512,29.3,-18.3,-13.7
H25,2.795,-0.533,-0.481,-8.1,-41.8,1.0

## C=C[C@H](OC)S/C=C/Cc1ccccc1

Energy above the relaxed shape: 15.8 kcal/mol

atom,x (Å),y (Å),z (Å),Fx (kcal/mol/Å),Fy (kcal/mol/Å),Fz (kcal/mol/Å)
C1,1.962,0.679,-1.732,0.3,0.0,-0.1
C2,2.446,-0.512,-1.390,0.2,-0.7,0.4
C3,1.685,-1.793,-1.505,0.5,-0.1,-0.2
O4,0.487,-1.570,-2.180,-0.1,0.4,0.0
C5,-0.183,-2.758,-2.554,0.3,-0.1,-0.7
S6,1.447,-2.533,0.166,0.1,-0.3,0.0
C7,0.529,-1.231,0.891,-0.1,0.6,-0.3
C8,0.275,-1.139,2.197,0.0,0.0,0.1
C9,-0.551,-0.042,2.818,-0.4,0.2,-0.3
C10,-0.989,1.011,1.838,0.9,-1.0,1.4
C11,-0.163,2.099,1.556,-8.8,0.7,-6.3
C12,-0.534,3.048,0.611,-36.6,20.6,-39.0
C13,-1.775,3.007,-0.158,70.2,-177.7,177.4
C14,-2.571,1.837,0.203,9.1,48.2,-29.9
C15,-2.195,0.892,1.152,4.3,8.1,-3.3
H16,2.557,1.570,-1.599,0.0,0.3,0.0
H17,0.971,0.783,-2.147,-0.4,0.2,-0.2
H18,3.435,-0.611,-0.960,-0.2,0.1,-0.1
H19,2.288,-2.553,-2.017,-0.2,0.3,0.2
H20,-1.062,-2.455,-3.113,-0.2,0.0,0.0
H21,0.457,-3.377,-3.190,0.0,0.0,0.1
H22,-0.480,-3.334,-1.677,-0.2,-0.2,0.3
H23,0.146,-0.500,0.189,0.0,-0.2,0.2
H24,0.670,-1.885,2.877,0.0,-0.1,0.0
H25,-1.427,-0.486,3.300,0.0,0.1,-0.1
H26,0.031,0.423,3.618,0.0,0.0,0.0
H27,0.780,2.197,2.078,0.0,1.1,-0.9
H28,0.116,3.887,0.408,5.2,0.3,3.0
H29,-2.031,3.656,-0.805,-40.6,102.6,-102.3
H30,-3.510,1.731,-0.321,-3.2,-4.8,1.6
H31,-2.843,0.048,1.359,-0.3,1.3,-1.2